## Calculated enthalpies of isomers (isolated molecules, 298.15 K)

### C14H16 (±3 kJ/mol)

isomer: enthalpy above the lowest of these (kJ/mol)
C=C(/C=C/c1ccc(C)cc1)C1CC1: 20
C=CC[C@H]1C[C@@H]1/C=C/c1ccccc1: 45
C#C[C@H]1CCC[C@@H](c2ccccc2)C1: 0
C=C(C)C(=C)/C=C/Cc1ccccc1: 5
C#C[C@H]1CCC[C@H]1Cc1ccccc1: 19
C#C[C@H]1CCCC[C@@H]1c1ccccc1: 1

### C6H12O2S (±0.8 kJ/mol)

C=C[C@H](COC)[S@](C)=O: 0
C=C[C@H](COC)[S@@](C)=O: 2

### C18H25N2OP (±1.3 kJ/mol)

CC[C@H](c1ccncn1)[C@@H](CC[P@@](C)c1ccccc1)OC: 7
CC[C@H](c1ccncn1)[C@H](CC[P@@](C)c1ccccc1)OC: 0
CC[C@H](c1ccncn1)[C@@H](CC[P@](C)c1ccccc1)OC: 6
CC[C@H](c1ccncn1)[C@H](CC[P@](C)c1ccccc1)OC: 11

### C12H13NO (±1 kJ/mol)

N#Cc1ccc(C/C=C\CCO)cc1: 1
N#Cc1ccc(C/C=C/CCO)cc1: 0

### C14H17N7O3 (±1.4 kJ/mol)

O=[N+]([O-])[C@H]1C[C@H]2CC[C@H]2N[C@@H]1/C(=C\c1cc2[nH]cnc2nn1)NO: 1
O=[N+]([O-])[C@H]1C[C@H]2CC[C@H]2N[C@H]1/C(=C/c1cc2[nH]cnc2nn1)NO: 0
O=[N+]([O-])[C@H]1C[C@H]2CC[C@@H]2N[C@@H]1/C(=C\c1cc2[nH]cnc2nn1)NO: 25
O=[N+]([O-])[C@H]1C[C@H]2CC[C@@H]2N[C@H]1/C(=C/c1cc2[nH]cnc2nn1)NO: 47

### C10H19BN2O3 (±1.1 kJ/mol)

CC(=O)N(C)[C@H]1N[C@H]2[C@@H]1CCC[C@@H]2B(O)O: 23
CC(=O)N(C)[C@H]1N[C@@H]2[C@H]1CCC[C@@H]2B(O)O: 0
CC(=O)N(C)[C@H]1N[C@H]2[C@@H]1CCC[C@H]2B(O)O: 25

### C14H22N6O2 (±1.3 kJ/mol)

OCC[C@H]1CC[C@](/N=N/[C@@H]2CCCc3ncnnc32)(NO)C1: 0
OCC[C@H]1CC[C@](/N=N/[C@H]2CCCc3ncnnc32)(NO)C1: 5

### C4H8ClNS (±0.7 kJ/mol)

CSC/N=C/CCl: 0
CSC/N=C\CCl: 18